Geometry (calculated, isolated molecules, Å, at the energy minimum):

32
C14H15NO2
H -1.6256 1.2697 1.2926
C -0.9151 4.1058 -2.0970
H 0.9771 2.2945 -2.8411
C 0.9221 -5.2670 2.0227
C 1.0178 1.3750 -0.9552
H -0.7188 -3.3667 -1.0001
C -1.0639 1.5194 0.4000
H -0.7241 -0.9050 -1.2954
O 0.3055 -4.6550 0.9076
H 1.9895 -5.0415 2.0563
C 0.9623 -2.4877 1.7985
N -0.8847 4.8742 -0.9787
C 0.9526 -1.1015 1.6240
H 2.0357 1.0270 -1.0832
H -2.6828 2.5296 -0.4564
C 0.3420 0.9930 0.3312
C -0.2536 -2.7186 -0.2711
C 0.3533 -0.5133 0.5212
H -0.7070 5.8557 -1.0874
H 1.4278 -0.4770 2.3704
H 0.7820 -6.3347 1.8937
C -0.9721 2.5940 -1.8543
C -1.6531 2.2136 -0.5750
H -1.5414 2.2141 -2.7066
C -0.2524 -1.3460 -0.4263
H 0.4551 -4.9487 2.9564
C 0.3568 -3.2978 0.8455
O -0.8753 4.5680 -3.2199
H -0.7976 4.4512 -0.0736
H 0.9135 1.4171 1.1645
H 1.4406 -2.9087 2.6692
C 0.4338 2.0673 -1.9327
SMILES: COc1ccc([C@@H]2C=C[C@@H](C(N)=O)C=C2)cc1

30
C14H14O2
C 0.0135 0.4301 -1.6036
C -2.3778 -2.7679 -2.0036
H 3.1467 1.7775 3.9192
C -1.4664 0.5833 -1.8065
H 0.5153 1.2563 -2.1198
C 0.5229 -0.8588 -2.1820
C 1.2124 1.5742 0.3106
H -0.1727 -0.9385 2.8740
O 1.3079 0.8166 3.9122
C 1.0478 0.7907 2.5783
H -2.1362 -2.7097 -0.9249
H 1.5934 -1.0172 -2.1318
H -0.7653 -1.1518 0.4789
H 2.2035 2.5062 1.9667
C 0.2094 -0.2401 2.1435
C -1.7454 -1.6727 -2.8465
H 2.2444 1.7031 5.4482
H 0.1949 -2.6924 -3.1359
H -2.0717 -1.8546 -3.8731
C 2.1584 1.8464 4.3767
H 1.7329 2.8308 4.1739
C -2.2475 -0.3430 -2.3628
C -0.2522 -1.7887 -2.7406
H -1.9028 1.5164 -1.4708
C -0.1153 -0.3501 0.8050
H 1.6095 2.2890 -0.3993
O -3.0856 -3.6412 -2.4370
C 1.5533 1.7022 1.6591
H -3.3083 -0.1543 -2.4719
C 0.3812 0.5583 -0.1359
SMILES: COc1ccc([C@@H]2C=C[C@H](C=O)C=C2)cc1